## Calculated electron affinities of radicals (isolated molecules, 298.15 K, ±0.5 kcal/mol)

radical: anion | electron affinity (kcal/mol)
- O=C1CCC([S])CC1S: O=C1CCC([S-])CC1S | 64.7
- O=C1CCC(S)C[C]1S: O=C1CCC(S)C[C-]1S | 43.3
- O=C1CCC(S)CC1[S]: O=C1CCC(S)CC1[S-] | 64.5